A molecule relaxed and distorted, calculated positions (Å). Atoms in the order of the SMILES, hydrogens last

## CC(=O)CC(=S)c1ccc(Cl)cc1

485.5 kJ/mol higher:
atom x y z
C1 1.713 2.364 -0.638
C2 1.480 1.787 0.772
O3 2.370 1.368 1.257
C4 0.117 1.684 1.259
C5 -0.894 0.975 0.122
S6 -1.985 2.017 -0.600
C7 -0.900 -0.272 0.070
C8 0.160 -1.137 0.702
C9 0.296 -2.460 0.383
C10 -0.662 -3.027 -0.408
Cl11 -0.435 -4.844 -0.649
C12 -1.772 -2.305 -1.050
C13 -1.690 -1.078 -0.816
H14 2.724 2.607 -0.793
H15 1.271 1.951 -1.508
H16 1.275 3.329 -0.880
H17 -0.271 2.782 1.377
H18 0.024 1.166 2.153
H19 0.767 -0.703 1.235
H20 1.032 -3.033 0.892
H21 -2.187 -2.901 -1.770
H22 -2.484 -0.487 -1.421

Relaxed:
atom x y z
C1 1.648 2.465 -0.678
C2 1.465 1.814 0.664
O3 2.393 1.383 1.310
C4 0.037 1.729 1.202
C5 -0.928 1.099 0.226
S6 -2.007 2.037 -0.566
C7 -0.814 -0.357 0.015
C8 0.175 -1.105 0.669
C9 0.294 -2.472 0.460
C10 -0.585 -3.104 -0.407
Cl11 -0.446 -4.803 -0.675
C12 -1.581 -2.388 -1.066
C13 -1.688 -1.026 -0.854
H14 2.702 2.668 -0.844
H15 1.281 1.789 -1.453
H16 1.060 3.378 -0.750
H17 -0.298 2.747 1.398
H18 0.069 1.177 2.141
H19 0.875 -0.630 1.342
H20 1.061 -3.043 0.962
H21 -2.257 -2.899 -1.735
H22 -2.453 -0.457 -1.360